Computed conformers (isolated molecules, atoms numbered as in the SMILES, hydrogens last, ±0.1 kcal/mol)

O=C(O)C1(/C=C/N2C[C@H](S)[C@H]3COCO[C@H]32)CSC1:

conformer	shape	ΔE (kcal/mol)
1	O1-C2-O3-H20 -1°; O1-C2-C4-C5 100°; C2-C4-C5-C6 -102°; C5-C6-N7-C8 12°; C8-C9-S10-H26 80°; C9 on C11 axial; N7 on C16 equatorial	0.00
2	O1-C2-O3-H20 0°; O1-C2-C4-C5 -88°; C2-C4-C5-C6 -108°; C5-C6-N7-C8 11°; C8-C9-S10-H26 162°; C9 on C11 axial; N7 on C16 equatorial	0.11
3	O1-C2-O3-H20 0°; O1-C2-C4-C5 88°; C2-C4-C5-C6 -51°; C5-C6-N7-C8 7°; C8-C9-S10-H26 158°; C9 on C11 axial; N7 on C16 equatorial	0.74
4	O1-C2-O3-H20 0°; O1-C2-C4-C5 -96°; C2-C4-C5-C6 -169°; C5-C6-N7-C8 12°; C8-C9-S10-H26 80°; C9 on C11 axial; N7 on C16 equatorial	1.86
5	O1-C2-O3-H20 -1°; O1-C2-C4-C5 102°; C2-C4-C5-C6 -108°; C5-C6-N7-C8 -162°; C8-C9-S10-H26 160°; C9 on C11 axial; N7 on C16 equatorial	2.04

O=C(O)C1(/C=C/N2C[C@H](S)[C@@H]3COCO[C@H]32)CSC1:

conformer	shape	ΔE (kcal/mol)
1	O1-C2-O3-H20 -1°; O1-C2-C4-C5 87°; C2-C4-C5-C6 112°; C5-C6-N7-C8 -15°; C8-C9-S10-H26 178°; C9 on C11 equatorial; N7 on C16 equatorial	0.00
2	O1-C2-O3-H20 -1°; O1-C2-C4-C5 101°; C2-C4-C5-C6 -105°; C5-C6-N7-C8 -18°; C8-C9-S10-H26 62°; C9 on C11 equatorial; N7 on C16 equatorial	0.21
3	O1-C2-O3-H20 0°; O1-C2-C4-C5 88°; C2-C4-C5-C6 112°; C5-C6-N7-C8 161°; C8-C9-S10-H26 -44°; C9 on C11 equatorial; N7 on C16 equatorial	0.39
4	O1-C2-O3-H20 0°; O1-C2-C4-C5 -101°; C2-C4-C5-C6 108°; C5-C6-N7-C8 161°; C8-C9-S10-H26 -179°; C9 on C11 equatorial; N7 on C16 equatorial	0.77
5	O1-C2-O3-H20 -1°; O1-C2-C4-C5 88°; C2-C4-C5-C6 110°; C5-C6-N7-C8 161°; C8-C9-S10-H26 -178°; C9 on C11 equatorial; N7 on C16 equatorial	0.78

O=C(O)[C@]1(/C=N/O)CO[C@H]2OCCCS[C@H]21:

conformer	shape	ΔE (kcal/mol)
1	O1-C2-O3-H17 -179°; O1-C2-C4-C5 -179°; C2-C4-C5-N6 -5°; C5-N6-O7-H19 -178°; hydrogen bond O3-H···N6 1.72 Å	0.00
2	O1-C2-O3-H17 0°; O1-C2-C4-C5 -106°; C2-C4-C5-N6 -114°; C5-N6-O7-H19 179°	0.71
3	O1-C2-O3-H17 -4°; O1-C2-C4-C5 103°; C2-C4-C5-N6 -8°; C5-N6-O7-H19 -179°	0.72
4	O1-C2-O3-H17 4°; O1-C2-C4-C5 -103°; C2-C4-C5-N6 1°; C5-N6-O7-H19 -180°	1.20
5	O1-C2-O3-H17 1°; O1-C2-C4-C5 170°; C2-C4-C5-N6 -104°; C5-N6-O7-H19 178°	1.56

O=C(O)[C@]1(/C=N/O)CO[C@H]2OCCCS[C@@H]21:

conformer	shape	ΔE (kcal/mol)
1	O1-C2-O3-H17 3°; O1-C2-C4-C5 159°; C2-C4-C5-N6 -114°; C5-N6-O7-H19 180°	0.00
2	O1-C2-O3-H17 -179°; O1-C2-C4-C5 173°; C2-C4-C5-N6 7°; C5-N6-O7-H19 -179°; hydrogen bond O3-H···N6 1.75 Å	0.03
3	O1-C2-O3-H17 2°; O1-C2-C4-C5 175°; C2-C4-C5-N6 -120°; C5-N6-O7-H19 180°	0.06
4	O1-C2-O3-H17 -2°; O1-C2-C4-C5 -1°; C2-C4-C5-N6 -127°; C5-N6-O7-H19 -179°	0.29

O=C(O)[C@]1(/C=N/O)CO[C@@H]2OCCCS[C@H]21:

conformer	shape	ΔE (kcal/mol)
1	O1-C2-O3-H17 179°; O1-C2-C4-C5 180°; C2-C4-C5-N6 1°; C5-N6-O7-H19 -179°; hydrogen bond O3-H···N6 1.74 Å	0.00
2	O1-C2-O3-H17 0°; O1-C2-C4-C5 -156°; C2-C4-C5-N6 -133°; C5-N6-O7-H19 180°	0.12
3	O1-C2-O3-H17 1°; O1-C2-C4-C5 -180°; C2-C4-C5-N6 -124°; C5-N6-O7-H19 -180°	0.46
4	O1-C2-O3-H17 0°; O1-C2-C4-C5 6°; C2-C4-C5-N6 -135°; C5-N6-O7-H19 -179°	0.48
5	O1-C2-O3-H17 0°; O1-C2-C4-C5 6°; C2-C4-C5-N6 -136°; C5-N6-O7-H19 -178°	0.72

O=C(O)[C@]1(/C=N\O)CO[C@H]2OCCCS[C@H]21:

conformer	shape	ΔE (kcal/mol)
1	O1-C2-O3-H17 1°; O1-C2-C4-C5 -136°; C2-C4-C5-N6 54°; C5-N6-O7-H19 -180°	0.00
2	O1-C2-O3-H17 -2°; O1-C2-C4-C5 141°; C2-C4-C5-N6 -60°; C5-N6-O7-H19 178°	0.75
3	O1-C2-O3-H17 0°; O1-C2-C4-C5 -23°; C2-C4-C5-N6 -68°; C5-N6-O7-H19 177°	1.23
4	O1-C2-O3-H17 -179°; O1-C2-C4-C5 -130°; C2-C4-C5-N6 -71°; C5-N6-O7-H19 177°; hydrogen bond O3-H···O7 1.72 Å	1.66
5	O1-C2-O3-H17 -4°; O1-C2-C4-C5 62°; C2-C4-C5-N6 37°; C5-N6-O7-H19 -178°	2.76